**Bond strengths of C=Cc1cc(SC)ccc1Cc1ccccc1, calculated (gas phase, 298.15 K, from a machine-learned potential, ±3 kJ/mol)**

bond	radicals formed	bond dissociation enthalpy (kJ/mol)
C-S	C=Cc1cc([S])ccc1Cc1ccccc1 + [CH3] (methyl radical)	279.4
C-H	C=Cc1cc(SC)ccc1[CH]c1ccccc1 + [H] (hydrogen atom)	347.3
C-S	C=Cc1c[c]ccc1Cc1ccccc1 + C[S]	362.1
C-C	[CH2]c1ccc(SC)cc1C=C + [c]1ccccc1 (phenyl radical)	376.6
C-C	C=Cc1[c]ccc(SC)c1 + [CH2]c1ccccc1 (benzyl radical)	379.3
C-H	[CH2]Sc1ccc(Cc2ccccc2)c(C=C)c1 + [H] (hydrogen atom)	392.4
C-H	C=[C]c1cc(SC)ccc1Cc1ccccc1 + [H] (hydrogen atom)	424.6
C-H	[CH]=Cc1cc(SC)ccc1Cc1ccccc1 + [H] (hydrogen atom)	464.0
C-H	C=Cc1[c]c(SC)ccc1Cc1ccccc1 + [H] (hydrogen atom)	466.7
C-H	C=Cc1cc(SC)[c]cc1Cc1ccccc1 + [H] (hydrogen atom)	470.2
C-H	C=Cc1cc(SC)c[c]c1Cc1ccccc1 + [H] (hydrogen atom)	470.2
C-H	C=Cc1cc(SC)ccc1Cc1c[c]ccc1 + [H] (hydrogen atom)	470.3
C-H	C=Cc1cc(SC)ccc1Cc1[c]cccc1 + [H] (hydrogen atom)	470.8
C-H	C=Cc1cc(SC)ccc1Cc1cc[c]cc1 + [H] (hydrogen atom)	472.3
C-C	[CH]=C (vinyl radical) + CSc1c[c]c(Cc2ccccc2)cc1	483.3